Conformers, calculated (gas phase, atoms numbered as in the SMILES, hydrogens last, machine-learned potential, ±0.4 kJ/mol)

C1CC[C@@H]2CCSC[C@@H]3CCCC[C@]23CC1:

conformer: shape, energy above the lowest (kJ/mol)
- 1: C8 on C9 axial; C15 on C14 axial; C4 on C14 equatorial, 0.00
- 2: C8 on C9 axial; C15 on C14 axial; C4 on C14 equatorial, 7.32
- 3: differs in other angles, 7.36
- 4: differs in other angles, 18.20
- 5: C8 on C9 axial; C15 on C14 axial; C4 on C14 equatorial, 27.31

C1CC[C@@H]2CCSC[C@H]3CCCC[C@]23CC1:

- 1: C8 on C9 equatorial; C15 on C14 axial; C4 on C14 equatorial, 0.00
- 2: C8 on C9 equatorial; C15 on C14 axial; C4 on C14 equatorial, 8.34
- 3: differs in other angles, 20.59
- 4: differs in other angles, 27.89

COC(=O)/C=C/C(=O)OCC(F)(F)F:

- 1: C1-O2-C3-O4 0°; O2-C3-C5-C6 180°; C5-C6-C7-O8 1°; C6-C7-O9-C10 -180°; C7-O9-C10-C11 179°, 0.00
- 2: C1-O2-C3-O4 0°; O2-C3-C5-C6 180°; C5-C6-C7-O8 -2°; C6-C7-O9-C10 -178°; C7-O9-C10-C11 102°, 0.80
- 3: C1-O2-C3-O4 0°; O2-C3-C5-C6 179°; C5-C6-C7-O8 180°; C6-C7-O9-C10 -180°; C7-O9-C10-C11 -180°, 1.35
- 4: C1-O2-C3-O4 0°; O2-C3-C5-C6 0°; C5-C6-C7-O8 0°; C6-C7-O9-C10 180°; C7-O9-C10-C11 179°, 2.32

COC(=O)/C=C\C(=O)OCC(F)(F)F:

- 1: C1-O2-C3-O4 -1°; O2-C3-C5-C6 -172°; C5-C6-C7-O8 -106°; C6-C7-O9-C10 -173°; C7-O9-C10-C11 -179°, 0.00
- 2: C1-O2-C3-O4 -1°; O2-C3-C5-C6 -172°; C5-C6-C7-O8 -108°; C6-C7-O9-C10 -172°; C7-O9-C10-C11 -179°, 0.04
- 3: C1-O2-C3-O4 0°; O2-C3-C5-C6 174°; C5-C6-C7-O8 106°; C6-C7-O9-C10 176°; C7-O9-C10-C11 122°, 1.93
- 4: C1-O2-C3-O4 6°; O2-C3-C5-C6 81°; C5-C6-C7-O8 4°; C6-C7-O9-C10 -179°; C7-O9-C10-C11 -179°, 2.64
- 5: C1-O2-C3-O4 -3°; O2-C3-C5-C6 -40°; C5-C6-C7-O8 133°; C6-C7-O9-C10 178°; C7-O9-C10-C11 -176°, 4.44